## Computed enthalpies of homolysis (isolated molecules, 298.15 K, ±1.8 kJ/mol)

### N#CCNCC=O

bond: radicals formed, enthalpy of homolysis (kJ/mol)
C-C: [C]#N + [CH2]NCC=O, 466
N-H: N#CC[N]CC=O + hydrogen atom ([H]), 410
C-H: N#CCNC[C]=O + hydrogen atom ([H]), 377
C-H: N#C[CH]NCC=O + hydrogen atom ([H]), 343
C-N: N#CC[NH] + [CH2]C=O, 327
C-H: N#CCN[CH]C=O + hydrogen atom ([H]), 325
C-C: [CH2]NCC#N + formyl radical ([CH]=O), 323
C-N: [CH2]C#N + [NH]CC=O, 313

### N#CCNCCN

C-C: [C]#N + [CH2]NCCN, 465
N-H: N#CCNCC[NH] + hydrogen atom ([H]), 415
N-H: N#CC[N]CCN + hydrogen atom ([H]), 403
C-H: N#CCN[CH]CN + hydrogen atom ([H]), 383
C-H: N#CCNC[CH]N + hydrogen atom ([H]), 380
C-N: N#CC[NH] + [CH2]CN, 363
C-N: [CH2]CNCC#N + amino radical ([NH2]), 361
C-H: N#C[CH]NCCN + hydrogen atom ([H]), 339
C-C: [CH2]NCC#N + [CH2]N, 324
C-N: [CH2]C#N + [NH]CCN, 312

### N#CCNCCO

C-C: [C]#N + [CH2]NCCO, 467
O-H: N#CCNCC[O] + hydrogen atom ([H]), 444
N-H: N#CC[N]CCO + hydrogen atom ([H]), 406
C-O: [CH2]CNCC#N + hydroxyl radical ([OH]), 400
C-H: N#CCN[CH]CO + hydrogen atom ([H]), 393
C-H: N#CCNC[CH]O + hydrogen atom ([H]), 391
C-N: N#CC[NH] + [CH2]CO, 365
C-H: N#C[CH]NCCO + hydrogen atom ([H]), 348
C-C: [CH2]NCC#N + [CH2]O, 345
C-N: [CH2]C#N + [NH]CCO, 312

### NC(=O)CNCC=O

N-H: [NH]C(=O)CNCC=O + hydrogen atom ([H]), 480
C-N: amino radical ([NH2]) + O=[C]CNCC=O, 418
N-H: NC(=O)C[N]CC=O + hydrogen atom ([H]), 401
C-H: NC(=O)CNC[C]=O + hydrogen atom ([H]), 374
C-H: NC(=O)[CH]NCC=O + hydrogen atom ([H]), 360
C-N: [CH2]C(N)=O + [NH]CC=O, 340
C-C: N[C]=O + [CH2]NCC=O, 339
C-C: [CH2]NCC(N)=O + formyl radical ([CH]=O), 321
C-H: NC(=O)CN[CH]C=O + hydrogen atom ([H]), 315
C-N: [NH]CC(N)=O + [CH2]C=O, 315

### NC(=O)CNCCl

N-H: [NH]C(=O)CNCCl + hydrogen atom ([H]), 475
C-N: amino radical ([NH2]) + O=[C]CNCCl, 420
N-H: NC(=O)C[N]CCl + hydrogen atom ([H]), 412
C-H: NC(=O)CN[CH]Cl + hydrogen atom ([H]), 405
C-H: NC(=O)[CH]NCCl + hydrogen atom ([H]), 370
C-N: [NH]CC(N)=O + [CH2]Cl, 353
C-N: [CH2]C(N)=O + [NH]CCl, 351
C-C: N[C]=O + [CH2]NCCl, 342
C-Cl: [CH2]NCC(N)=O + chlorine atom ([Cl]), 340

### NC(=O)CNCO

N-H: [NH]C(=O)CNCO + hydrogen atom ([H]), 471
O-H: NC(=O)CNC[O] + hydrogen atom ([H]), 444
C-N: amino radical ([NH2]) + O=[C]CNCO, 417
N-H: NC(=O)C[N]CO + hydrogen atom ([H]), 404
C-H: NC(=O)CN[CH]O + hydrogen atom ([H]), 399
C-O: [CH2]NCC(N)=O + hydroxyl radical ([OH]), 389
C-N: [NH]CC(N)=O + [CH2]O, 354
C-N: [CH2]C(N)=O + [NH]CO, 345
C-H: NC(=O)[CH]NCO + hydrogen atom ([H]), 344
C-C: N[C]=O + [CH2]NCO, 341

### NCCNCBr

N-H: [NH]CCNCBr + hydrogen atom ([H]), 430
N-H: NCC[N]CBr + hydrogen atom ([H]), 419
C-H: NCCN[CH]Br + hydrogen atom ([H]), 410
C-H: NC[CH]NCBr + hydrogen atom ([H]), 388
C-H: N[CH]CNCBr + hydrogen atom ([H]), 386
C-N: [CH2]CN + [NH]CBr, 378
C-N: [NH]CCN + [CH2]Br, 372
C-N: amino radical ([NH2]) + [CH2]CNCBr, 367
C-C: [CH2]N + [CH2]NCBr, 329
C-Br: [CH2]NCCN + bromine atom ([Br]), 289

### NCCNCC(F)(F)F

C-F: NCCNC[C](F)F + fluorine atom ([F]), 532
N-H: [NH]CCNCC(F)(F)F + hydrogen atom ([H]), 418
N-H: NCC[N]CC(F)(F)F + hydrogen atom ([H]), 400
C-C: [CH2]NCCN + F[C](F)F, 386
C-H: N[CH]CNCC(F)(F)F + hydrogen atom ([H]), 382
C-H: NC[CH]NCC(F)(F)F + hydrogen atom ([H]), 382
C-H: NCCN[CH]C(F)(F)F + hydrogen atom ([H]), 379
C-N: amino radical ([NH2]) + [CH2]CNCC(F)(F)F, 364
C-N: [CH2]CN + [NH]CC(F)(F)F, 360
C-N: [NH]CCN + [CH2]C(F)(F)F, 355
C-C: [CH2]N + [CH2]NCC(F)(F)F, 322